Computed geometry (isolated molecules, Å, at the energy minimum)

27
C9H12Cl2F2OS
H -0.24 -0.66 -1.95
H 2.03 -1.38 -2.22
C -1.26 -1.26 2.77
C -1.79 1.14 -0.88
C 0.25 -1.08 -1.07
F 2.44 -1.57 -0.27
H -2.56 1.87 -0.64
H -2.31 0.10 0.92
C -1.81 -0.12 -0.02
Cl 2.19 2.92 0.00
C 1.73 -0.91 -1.28
F -1.96 0.83 -2.22
O -0.52 1.72 -0.75
H -2.19 -1.64 2.36
S 0.11 -1.45 1.62
H 3.21 0.64 -1.37
H 1.67 1.06 -2.11
H -2.32 -0.94 -0.53
Cl -0.21 1.82 1.85
H -1.38 -0.23 3.10
C -0.32 -0.40 0.19
C 1.70 1.21 0.03
H -0.98 -1.88 3.62
H 2.19 0.75 0.88
H -0.00 -2.14 -1.02
C 2.13 0.55 -1.27
C 0.20 1.07 0.25

Structure: CS[C@]12C[C@H](F)C[C@@H](Cl)[C@@]1(Cl)O[C@@H](F)C2